**Isomers of C11H9F3O2, calculated (isolated molecules, 298.15 K, ±0.7 kcal/mol)**

| isomer | relative enthalpy (kcal/mol) |
| --- | --- |
| O=C[C@H](/C=C/C(F)(F)F)Oc1ccccc1 | 28.6 |
| O=C/C=C/[C@H](O)c1ccc(C(F)(F)F)cc1 | 17.5 |
| COC(=O)/C=C/c1ccc(C(F)(F)F)cc1 | 1.2 |
| CC(=O)O/C=C\c1ccc(C(F)(F)F)cc1 | 0.0 |